# Conformers (computed, isolated molecules, atoms numbered as in the SMILES, hydrogens last, ±0.4 kJ/mol)

## C=CO[C@H](/C=C\CC(=O)O)Oc1ccccc1

| conformer | shape | energy above the lowest (kJ/mol) |
| --- | --- | --- |
| 1 | C1-C2-O3-C4 -177°; C2-O3-C4-C5 61°; O3-C4-C5-C6 -159°; C5-C6-C7-C8 -46°; C6-C7-C8-O9 -18° | 0.00 |
| 2 | C1-C2-O3-C4 4°; C2-O3-C4-C5 -81°; O3-C4-C5-C6 170°; C5-C6-C7-C8 -84°; C6-C7-C8-O9 27° | 2.85 |
| 3 | C1-C2-O3-C4 -173°; C2-O3-C4-C5 -171°; O3-C4-C5-C6 -174°; C5-C6-C7-C8 -155°; C6-C7-C8-O9 -9° | 4.43 |
| 4 | C1-C2-O3-C4 4°; C2-O3-C4-C5 -88°; O3-C4-C5-C6 143°; C5-C6-C7-C8 -110°; C6-C7-C8-O9 102° | 4.47 |
| 5 | C1-C2-O3-C4 -5°; C2-O3-C4-C5 -168°; O3-C4-C5-C6 110°; C5-C6-C7-C8 115°; C6-C7-C8-O9 -107° | 4.56 |

## C=CO[C@H](/C=C/CC(=O)O)[S@](C)=O

| conformer | shape | energy above the lowest (kJ/mol) |
| --- | --- | --- |
| 1 | C1-C2-O3-C4 2°; C2-O3-C4-C5 -77°; O3-C4-C5-C6 149°; C5-C6-C7-C8 123°; C6-C7-C8-O9 4° | 0.00 |
| 2 | C1-C2-O3-C4 11°; C2-O3-C4-C5 -87°; O3-C4-C5-C6 1°; C5-C6-C7-C8 -122°; C6-C7-C8-O9 -1° | 1.12 |
| 3 | C1-C2-O3-C4 -179°; C2-O3-C4-C5 -162°; O3-C4-C5-C6 -3°; C5-C6-C7-C8 -118°; C6-C7-C8-O9 120° | 2.71 |
| 4 | C1-C2-O3-C4 8°; C2-O3-C4-C5 -86°; O3-C4-C5-C6 -3°; C5-C6-C7-C8 -116°; C6-C7-C8-O9 120° | 2.77 |
| 5 | C1-C2-O3-C4 -2°; C2-O3-C4-C5 -162°; O3-C4-C5-C6 130°; C5-C6-C7-C8 131°; C6-C7-C8-O9 13° | 4.83 |